Distorted molecules: calculated positions (Å) and forces (eV/Å, ±0.009); atoms in the order of the SMILES, hydrogens last

**CC[C@@H]1C(=O)N[C@H]1P(C)C**

Energy above the relaxed shape: 9.906 eV

C1: at (2.412, -1.947, 0.332); force (1.258, 7.624, -0.959)
C2: at (1.773, -1.257, 1.564); force (-4.192, -0.526, -8.812)
C3: at (1.015, -0.053, 0.838); force (-9.528, -4.850, 4.472)
C4: at (-0.038, 0.708, 1.913); force (1.087, -1.628, 0.590)
O5: at (0.193, 1.146, 3.060); force (-1.854, -1.376, -4.595)
N6: at (-1.334, 0.180, 0.870); force (1.967, 4.817, 7.188)
C7: at (-0.523, -0.325, -0.050); force (3.826, -6.431, 2.186)
P8: at (-0.477, 0.148, -1.680); force (-1.921, 2.361, -3.599)
C9: at (-0.453, 2.050, -1.404); force (3.222, -2.136, 0.054)
C10: at (-2.414, 0.111, -1.939); force (5.995, -9.630, 20.858)
H11: at (3.311, -1.211, 0.004); force (-1.878, -1.794, 0.294)
H12: at (1.766, -2.078, -0.522); force (-0.426, 0.151, 0.091)
H13: at (2.817, -2.771, 0.594); force (2.822, -5.820, 1.555)
H14: at (0.998, -1.895, 1.760); force (-1.708, -1.450, 2.170)
H15: at (2.227, -0.693, 2.189); force (3.833, 2.181, 4.804)
H16: at (1.610, 0.606, 0.563); force (5.563, 5.828, -3.486)
H17: at (-2.152, 0.396, 1.390); force (-1.146, -0.719, -1.134)
H18: at (-0.618, -1.603, 0.003); force (0.488, 2.844, -0.667)
H19: at (-0.846, 2.550, -2.222); force (-0.084, 0.860, -2.043)
H20: at (0.616, 2.379, -1.124); force (-1.956, -0.231, -0.307)
H21: at (-1.195, 2.166, -0.701); force (-1.016, 0.594, 2.320)
H22: at (-2.715, -1.062, -2.035); force (0.285, 2.846, 1.126)
H23: at (-2.966, 0.880, -1.228); force (0.992, -2.342, -0.477)
H24: at (-2.629, 0.411, -2.650); force (-5.625, 8.827, -21.630)

**CN(C)/C=C/C=C/c1ccco1**

Energy above the relaxed shape: 1.920 eV

C1: at (-1.365, -3.950, 1.095); force (5.528, 0.151, 0.723)
N2: at (-1.701, -2.685, 0.706); force (-2.071, 5.885, -3.090)
C3: at (-2.616, -2.598, -0.511); force (-3.207, -0.397, 5.472)
C4: at (-0.784, -1.565, 0.685); force (-1.601, -5.064, 2.185)
C5: at (-0.815, -0.528, -0.087); force (1.393, 3.401, -3.190)
C6: at (0.332, 0.467, -0.003); force (-3.410, -2.889, 1.304)
C7: at (0.415, 1.589, -0.648); force (-1.956, 0.509, -3.341)
C8: at (1.401, 2.538, -0.517); force (2.367, 3.593, 1.120)
C9: at (1.654, 3.739, -1.119); force (-1.012, 0.794, -2.676)
C10: at (2.799, 4.322, -0.521); force (0.618, 1.877, -0.793)
C11: at (3.138, 3.503, 0.483); force (0.281, 1.289, -0.582)
O12: at (2.301, 2.517, 0.520); force (-1.332, -4.221, 1.217)
H13: at (-0.696, -4.403, 0.317); force (-0.616, -0.513, 0.453)
H14: at (-0.643, -3.796, 1.993); force (-1.461, -0.837, -1.009)
H15: at (-2.214, -4.493, 1.285); force (-1.707, -1.621, 0.721)
H16: at (-3.157, -1.605, -0.512); force (0.803, -1.110, -0.052)
H17: at (-3.450, -3.387, -0.270); force (1.592, 1.249, -1.065)
H18: at (-2.072, -2.750, -1.348); force (1.396, -0.677, -2.952)
H19: at (-0.101, -1.713, 1.487); force (0.882, 0.377, 0.385)
H20: at (-1.509, -0.435, -0.955); force (0.644, -0.007, 0.953)
H21: at (0.904, 0.303, 0.852); force (1.419, -0.259, 1.122)
H22: at (-0.275, 1.787, -1.519); force (0.674, -0.201, 1.097)
H23: at (1.108, 4.154, -2.013); force (0.685, -0.612, 1.202)
H24: at (3.336, 5.247, -0.787); force (-0.614, -0.707, 0.073)
H25: at (3.901, 3.524, 1.202); force (0.703, -0.010, 0.725)

**OB(O)C1C=CC=CC=C1**

Energy above the relaxed shape: 1.641 eV

O1: at (-0.159, 0.932, 2.246); force (0.873, -2.330, 0.396)
B2: at (0.006, 1.328, 0.972); force (0.706, 1.167, -0.950)
O3: at (-0.521, 2.550, 0.646); force (-0.750, 0.459, 0.516)
C4: at (1.026, 0.627, -0.167); force (2.870, 2.983, 5.367)
C5: at (0.475, 0.676, -1.423); force (-5.620, -2.515, -5.769)
C6: at (-0.744, -0.021, -1.785); force (1.567, 0.715, 0.624)
C7: at (-1.510, -0.930, -0.857); force (2.390, 2.998, -2.257)
C8: at (-0.925, -1.583, 0.115); force (2.154, -3.153, 2.948)
C9: at (0.582, -1.734, 0.410); force (-1.300, 3.244, -0.854)
C10: at (1.491, -0.717, 0.287); force (-4.901, -0.436, -1.087)
H11: at (0.264, 0.032, 2.322); force (-0.714, 1.273, 0.173)
H12: at (-1.046, 2.986, 1.366); force (0.917, -0.947, -1.034)
H13: at (1.973, 1.389, -0.137); force (-2.047, -1.670, 0.058)
H14: at (0.904, 1.198, -2.260); force (0.312, 0.292, 0.039)
H15: at (-1.204, 0.053, -2.816); force (0.923, 0.213, 1.276)
H16: at (-2.529, -0.979, -1.046); force (-1.699, -0.378, -0.128)
H17: at (-1.541, -2.313, 0.699); force (0.495, 0.795, -0.442)
H18: at (0.979, -2.596, 0.821); force (0.110, -1.985, 0.505)
H19: at (2.468, -0.896, 0.365); force (3.714, -0.724, 0.616)

**C=C[C@@H](CN)S/C=C\c1ccc([N+](=O)[O-])cc1**

Energy above the relaxed shape: 1.654 eV

C1: at (3.925, 0.555, 2.016); force (-0.018, -0.018, 0.025)
C2: at (2.961, -0.367, 2.004); force (0.034, 0.021, 0.009)
C3: at (2.504, -1.081, 0.779); force (0.164, -0.013, -0.049)
C4: at (2.679, -2.602, 0.904); force (-3.106, 0.927, 1.512)
N5: at (3.900, -3.111, 1.275); force (5.037, -1.318, -6.997)
S6: at (0.726, -0.790, 0.477); force (0.018, -0.064, 0.011)
C7: at (0.741, 0.930, 0.215); force (0.037, 0.001, -0.024)
C8: at (-0.252, 1.704, -0.261); force (0.014, 0.031, -0.014)
C9: at (-1.596, 1.331, -0.689); force (-0.017, -0.006, -0.002)
C10: at (-2.224, 0.129, -0.332); force (0.015, -0.003, 0.006)
C11: at (-3.503, -0.168, -0.780); force (0.005, 0.023, -0.003)
C12: at (-4.157, 0.746, -1.589); force (-0.019, -0.013, 0.004)
N13: at (-5.509, 0.436, -2.063); force (0.012, 0.000, -0.001)
O14: at (-6.003, -0.626, -1.715); force (-0.006, -0.015, 0.004)
O15: at (-6.062, 1.259, -2.778); force (-0.004, 0.010, -0.005)
C16: at (-3.579, 1.953, -1.953); force (0.011, 0.003, -0.003)
C17: at (-2.305, 2.236, -1.494); force (0.002, 0.015, 0.001)
H18: at (4.227, 1.039, 2.934); force (-0.007, -0.007, -0.019)
H19: at (4.434, 0.846, 1.107); force (0.003, 0.000, -0.014)
H20: at (2.456, -0.642, 2.925); force (0.005, -0.001, -0.013)
H21: at (3.053, -0.727, -0.097); force (0.044, 0.037, -0.024)
H22: at (2.124, -2.946, 1.778); force (-1.292, 0.398, -0.127)
H23: at (2.233, -3.084, 0.034); force (0.351, -0.155, 0.012)
H24: at (4.518, -2.573, 1.789); force (0.583, 1.756, 2.066)
H25: at (4.575, -2.825, 0.184); force (-1.847, -1.563, 3.630)
H26: at (1.679, 1.404, 0.478); force (-0.006, 0.001, 0.003)
H27: at (-0.011, 2.755, -0.375); force (-0.005, -0.025, 0.012)
H28: at (-1.730, -0.574, 0.321); force (-0.006, -0.002, 0.000)
H29: at (-3.996, -1.086, -0.504); force (-0.009, -0.017, 0.000)
H30: at (-4.124, 2.641, -2.579); force (-0.001, 0.004, 0.003)
H31: at (-1.840, 3.174, -1.765); force (0.004, -0.003, -0.002)

**NC(=O)CCF**

Energy above the relaxed shape: 1.724 eV

N1: at (-0.077, -0.377, -1.601); force (5.299, -7.376, 4.058)
C2: at (-0.197, 0.679, -0.924); force (-5.896, 6.119, 0.719)
O3: at (-0.978, 1.565, -1.515); force (3.186, -1.491, 2.767)
C4: at (0.183, 0.740, 0.645); force (-1.951, 1.506, -4.291)
C5: at (-0.112, -0.465, 1.389); force (0.206, -1.651, 1.051)
F6: at (0.747, -1.508, 1.023); force (0.523, -0.225, -0.542)
H7: at (-0.306, -0.412, -2.514); force (-0.918, -0.103, -3.321)
H8: at (0.549, -1.190, -1.106); force (-2.119, 2.432, -2.143)
H9: at (-0.413, 1.605, 0.969); force (0.561, -0.309, 0.155)
H10: at (1.196, 0.925, 0.530); force (2.133, 0.655, 0.903)
H11: at (0.183, -0.288, 2.436); force (-1.039, -0.152, -0.128)
H12: at (-1.098, -0.893, 1.161); force (0.014, 0.594, 0.772)

**CN(C)/N=C/C=C/c1ccc(C(F)(F)F)cc1**

Energy above the relaxed shape: 9.331 eV

C1: at (1.383, -5.017, -1.410); force (-3.964, -8.502, -3.218)
N2: at (0.979, -3.952, -2.158); force (-4.190, 3.905, 2.034)
C3: at (-0.389, -4.049, -2.616); force (6.415, -4.004, -8.195)
N4: at (0.863, -2.937, -1.125); force (-1.986, 3.830, 0.027)
C5: at (-0.138, -1.935, -1.118); force (4.510, -1.104, -1.483)
C6: at (0.359, -0.745, -0.224); force (-13.183, 2.678, -10.452)
C7: at (-0.527, 0.439, -0.417); force (5.533, -3.490, 3.812)
C8: at (-0.353, 1.622, 0.458); force (3.989, -4.136, 1.010)
C9: at (-0.997, 2.699, 0.161); force (-4.381, 3.470, -6.023)
C10: at (-0.908, 3.943, 0.723); force (-2.854, 0.897, 2.243)
C11: at (-0.299, 3.931, 1.964); force (2.573, 0.483, 0.541)
C12: at (-0.209, 5.243, 2.747); force (1.868, -10.968, 8.523)
F13: at (-1.125, 5.036, 3.812); force (-0.351, 1.550, -1.544)
F14: at (0.929, 5.449, 3.530); force (0.334, -1.340, -0.206)
F15: at (-0.203, 6.179, 2.084); force (-2.589, 10.136, -6.781)
C16: at (0.510, 2.801, 2.374); force (0.604, 0.066, -0.397)
C17: at (0.634, 1.688, 1.571); force (-2.624, -3.005, -1.013)
H18: at (1.621, -5.942, -2.219); force (-0.863, 2.084, 1.756)
H19: at (2.259, -4.895, -1.109); force (7.485, 1.577, 3.052)
H20: at (0.836, -5.595, -0.587); force (-0.328, 1.577, -1.043)
H21: at (-0.289, -5.224, -3.293); force (-0.490, 3.445, 1.114)
H22: at (-0.547, -3.273, -3.317); force (-0.744, 0.457, -0.539)
H23: at (-1.076, -4.359, -2.047); force (-5.128, -1.281, 5.221)
H24: at (-0.892, -1.775, -2.088); force (1.794, -0.192, 3.021)
H25: at (0.963, -0.824, 0.446); force (7.203, -1.199, 7.350)
H26: at (-1.288, 0.355, -1.106); force (-1.495, 0.180, -1.404)
H27: at (-1.655, 2.729, -0.857); force (1.362, -0.539, 2.488)
H28: at (-1.818, 4.633, 0.510); force (2.354, -0.566, 0.088)
H29: at (1.152, 2.771, 3.247); force (-0.386, 0.730, 0.217)
H30: at (1.074, 0.597, 1.838); force (-0.470, 3.265, -0.198)